# Heats of reaction, calculated (isolated molecules, 298.15 K, machine-learned potential, ±3 kJ/mol)

reaction	heat of reaction (kJ/mol)
C=CC(N=C=O)OC + Br -> COC(N=C=O)C(C)Br	-82.9
CC(=O)c1ccncc1N + ClCl -> CC(=O)c1ccnc(Cl)c1N + Cl	-135.3
C#Cc1cccc(CCC)c1 + ClCl -> C#Cc1cccc(CC(C)Cl)c1 + Cl	-133.1
N#CCC=O + OO -> N#CCC(=O)O + O	-365.6